**Bonds broken and formed (computed, gas phase, 298.15 K, bond dissociation enthalpies in kJ/mol, ±2 kJ/mol)**

c1ccc(CC2CN(C3CC3)CCO2)cc1 + BrBr → BrC1CN(C2CC2)CCO1 + BrCc1ccccc1
Broken: C-C in c1ccc(CC2CN(C3CC3)CCO2)cc1 323.1, Br-Br in BrBr 192.5
Formed: C-Br in BrC1CN(C2CC2)CCO1 285.9, C-Br in BrCc1ccccc1 244.8
ΔH = 515.6 - 530.7 = -15.1 kJ/mol

c1ccc(CN2CCOCC2)cc1 + Br → Brc1ccccc1 + CN1CCOCC1
Broken: C-C in c1ccc(CN2CCOCC2)cc1 400.8, Br-H in Br 364.7
Formed: C-Br in Brc1ccccc1 343.3, C-H in CN1CCOCC1 389.8
ΔH = 765.5 - 733.1 = 32.4 kJ/mol

BrC1CCN(Cc2ccccc2)C1 + F → FC1CCN(Cc2ccccc2)C1 + Br
Broken: C-Br in BrC1CCN(Cc2ccccc2)C1 287.9, F-H in F 570.3
Formed: C-F in FC1CCN(Cc2ccccc2)C1 471.3, Br-H in Br 364.7
ΔH = 858.2 - 836.0 = 22.2 kJ/mol